**Computed conformers (isolated molecules, atoms numbered as in the SMILES, hydrogens last, ±0.4 kJ/mol)**

CC(C)c1nccc(Cc2ccccc2)n1:

| conformer | shape | relative energy (kJ/mol) |
| --- | --- | --- |
| 1 | C1-C2-C4-N5 117°; C7-C8-C9-C10 -10°; C8-C9-C10-C11 -84° | 0.0 |
| 2 | C1-C2-C4-N5 -61°; C7-C8-C9-C10 27°; C8-C9-C10-C11 75° | 0.7 |
| 3 | C1-C2-C4-N5 123°; C7-C8-C9-C10 71°; C8-C9-C10-C11 -112° | 0.9 |
| 4 | C1-C2-C4-N5 128°; C7-C8-C9-C10 -56°; C8-C9-C10-C11 -67° | 1.5 |
| 5 | C1-C2-C4-N5 -62°; C7-C8-C9-C10 -64°; C8-C9-C10-C11 -64° | 1.7 |

CCc1ccnc(C(C)C)n1:

| conformer | shape | relative energy (kJ/mol) |
| --- | --- | --- |
| 1 | C1-C2-C3-C4 107°; N6-C7-C8-C9 -124° | 0.0 |
| 2 | C1-C2-C3-C4 118°; N6-C7-C8-C9 122° | 0.2 |
| 3 | C1-C2-C3-C4 112°; N6-C7-C8-C9 62° | 0.2 |
| 4 | C1-C2-C3-C4 0°; N6-C7-C8-C9 61° | 2.3 |